**Conformers (computed, isolated molecules, atoms numbered as in the SMILES, hydrogens last, ±0.4 kJ/mol)**

CC(=O)NCOc1cnncn1

{"conformer": "1", "shape": "C1-C2-N4-C5 176°; C2-N4-C5-O6 -91°; N4-C5-O6-C7 -70°; C5-O6-C7-C8 -178°", "energy_above_the_lowest_kj_per_mol": 0.00}
{"conformer": "2", "shape": "C1-C2-N4-C5 -14°; C2-N4-C5-O6 -75°; N4-C5-O6-C7 -72°; C5-O6-C7-C8 -179°", "energy_above_the_lowest_kj_per_mol": 8.17}
{"conformer": "3", "shape": "C1-C2-N4-C5 -173°; C2-N4-C5-O6 86°; N4-C5-O6-C7 -178°; C5-O6-C7-C8 178°", "energy_above_the_lowest_kj_per_mol": 9.19}
{"conformer": "4", "shape": "C1-C2-N4-C5 -13°; C2-N4-C5-O6 -76°; N4-C5-O6-C7 -179°; C5-O6-C7-C8 180°", "energy_above_the_lowest_kj_per_mol": 14.71}

CC(=O)NCOc1nc(CCC[C@H]2CCC[C@H]3CSCS[C@@H]23)no1

{"conformer": "1", "shape": "C1-C2-N4-C5 -15°; C2-N4-C5-O6 -75°; N4-C5-O6-C7 -62°; C5-O6-C7-N8 -1°; N8-C9-C10-C11 -58°", "energy_above_the_lowest_kj_per_mol": 0.00}
{"conformer": "2", "shape": "C1-C2-N4-C5 -171°; C2-N4-C5-O6 86°; N4-C5-O6-C7 180°; C5-O6-C7-N8 -1°; N8-C9-C10-C11 -54°", "energy_above_the_lowest_kj_per_mol": 5.21}
{"conformer": "3", "shape": "C1-C2-N4-C5 172°; C2-N4-C5-O6 -90°; N4-C5-O6-C7 -67°; C5-O6-C7-N8 3°; N8-C9-C10-C11 -171°", "energy_above_the_lowest_kj_per_mol": 7.18}
{"conformer": "4", "shape": "C1-C2-N4-C5 175°; C2-N4-C5-O6 -91°; N4-C5-O6-C7 -67°; C5-O6-C7-N8 2°; N8-C9-C10-C11 -66°", "energy_above_the_lowest_kj_per_mol": 8.09}
{"conformer": "5", "shape": "C1-C2-N4-C5 -178°; C2-N4-C5-O6 90°; N4-C5-O6-C7 68°; C5-O6-C7-N8 179°; N8-C9-C10-C11 63°", "energy_above_the_lowest_kj_per_mol": 10.97}

CC(=O)NCOc1nc(CCC[C@H]2CCC[C@@H]3CSCS[C@H]23)no1

{"conformer": "1", "shape": "C1-C2-N4-C5 172°; C2-N4-C5-O6 -87°; N4-C5-O6-C7 -71°; C5-O6-C7-N8 -7°; N8-C9-C10-C11 46°; C12 on C13 equatorial; C18 on C17 axial; S21 on C22 equatorial; C16 on C17 equatorial; C13 on C22 axial", "energy_above_the_lowest_kj_per_mol": 0.00}
{"conformer": "2", "shape": "C1-C2-N4-C5 170°; C2-N4-C5-O6 -86°; N4-C5-O6-C7 -179°; C5-O6-C7-N8 177°; N8-C9-C10-C11 -57°; C12 on C13 equatorial; C18 on C17 axial; S21 on C22 equatorial; C16 on C17 equatorial; C13 on C22 axial", "energy_above_the_lowest_kj_per_mol": 14.41}
{"conformer": "3", "shape": "C1-C2-N4-C5 -176°; C2-N4-C5-O6 75°; N4-C5-O6-C7 -116°; C5-O6-C7-N8 -13°; N8-C9-C10-C11 -61°", "energy_above_the_lowest_kj_per_mol": 21.05}
{"conformer": "4", "shape": "C1-C2-N4-C5 -176°; C2-N4-C5-O6 89°; N4-C5-O6-C7 -176°; C5-O6-C7-N8 -1°; N8-C9-C10-C11 -64°", "energy_above_the_lowest_kj_per_mol": 28.67}
{"conformer": "5", "shape": "C1-C2-N4-C5 171°; C2-N4-C5-O6 -87°; N4-C5-O6-C7 -180°; C5-O6-C7-N8 0°; N8-C9-C10-C11 165°", "energy_above_the_lowest_kj_per_mol": 28.78}